Enthalpies of homolysis, computed (isolated molecules, 298.15 K, machine-learned potential, ±0.5 kcal/mol):

CN(C)CNS(=O)(=O)CC(N)=O:

bond: radicals formed | enthalpy of homolysis (kcal/mol)
- C-N: [CH3] + C[N]CNS(=O)(=O)CC(N)=O | 80.0
- C-N: C[N]C + [CH2]NS(=O)(=O)CC(N)=O | 79.5
- C-N: [CH2]N(C)C + [NH]S(=O)(=O)CC(N)=O | 87.3
- N-S: CN(C)C[NH] + NC(=O)C[S](=O)=O | 78.4
- C-S: CN(C)CN[S](=O)=O + [CH2]C(N)=O | 72.3
- C-C: [CH2]S(=O)(=O)NCN(C)C + N[C]=O | 90.9
- C-N: CN(C)CNS(=O)(=O)C[C]=O + [NH2] | 103.2
- C-H: [CH2]N(C)CNS(=O)(=O)CC(N)=O + [H] | 93.9
- C-H: CN(C)[CH]NS(=O)(=O)CC(N)=O + [H] | 92.3
- N-H: CN(C)C[N]S(=O)(=O)CC(N)=O + [H] | 104.5
- C-H: CN(C)CNS(=O)(=O)[CH]C(N)=O + [H] | 99.3
- N-H: CN(C)CNS(=O)(=O)CC([NH])=O + [H] | 114.2

C=Cc1ccc(Cl)nc1:

- C-C: [CH]=C + Clc1cc[c]cn1 | 117.5
- C-Cl: C=Cc1cc[c]nc1 + [Cl] | 93.2
- C-H: [CH]=Cc1ccc(Cl)nc1 + [H] | 111.0
- C-H: C=[C]c1ccc(Cl)nc1 + [H] | 103.6
- C-H: C=Cc1[c]cc(Cl)nc1 + [H] | 112.1
- C-H: C=Cc1c[c]c(Cl)nc1 + [H] | 114.4
- C-H: C=Cc1[c]nc(Cl)cc1 + [H] | 107.5

Cc1cc(CN)[nH]n1:

- C-C: [CH3] + NCc1c[c]n[nH]1 | 109.0
- C-C: Cc1c[c][nH]n1 + [CH2]N | 103.8
- C-N: [CH2]c1cc(C)n[nH]1 + [NH2] | 74.2
- C-H: [CH2]c1cc(CN)[nH]n1 + [H] | 91.8
- C-H: Cc1[c]c(CN)[nH]n1 + [H] | 120.0
- C-H: Cc1cc([CH]N)[nH]n1 + [H] | 83.6
- N-H: Cc1cc(C[NH])[nH]n1 + [H] | 100.2
- N-H: CC1=N[N]C(CN)=C1 + [H] | 103.7

CC(=O)Nc1ccncn1:

- C-C: [CH3] + O=[C]Nc1ccncn1 | 89.3
- C-N: C[C]=O + [NH]c1ccncn1 | 91.2
- C-N: CC([NH])=O + [c]1ccncn1 | 111.7
- C-H: [CH2]C(=O)Nc1ccncn1 + [H] | 98.0
- N-H: CC(=O)[N]c1ccncn1 + [H] | 109.0
- C-H: CC(=O)Nc1[c]cncn1 + [H] | 115.0
- C-H: CC(=O)Nc1c[c]ncn1 + [H] | 107.7
- C-H: CC(=O)Nc1ccn[c]n1 + [H] | 108.9

C=CCNS(=O)(=O)CBr:

- C-C: [CH]=C + [CH2]NS(=O)(=O)CBr | 96.0
- C-N: [CH2]C=C + [NH]S(=O)(=O)CBr | 76.2
- N-S: C=CC[NH] + O=[S](=O)CBr | 77.7
- C-S: C=CCN[S](=O)=O + [CH2]Br | 70.0
- C-Br: [CH2]S(=O)(=O)NCC=C + [Br] | 69.0
- C-H: [CH]=CCNS(=O)(=O)CBr + [H] | 111.6
- C-H: C=[C]CNS(=O)(=O)CBr + [H] | 110.2
- C-H: C=C[CH]NS(=O)(=O)CBr + [H] | 81.0
- N-H: C=CC[N]S(=O)(=O)CBr + [H] | 102.7
- C-H: C=CCNS(=O)(=O)[CH]Br + [H] | 98.8

C=C(C(C)C)C1CC1:

- C-C: C=[C]C1CC1 + C[CH]C | 94.8
- C-C: C=C([CH]C)C1CC1 + [CH3] | 75.3
- C-C: C=[C]C(C)C + [CH]1CC1 | 107.0
- C-H: [CH]=C(C(C)C)C1CC1 + [H] | 111.4
- C-H: C=C([C](C)C)C1CC1 + [H] | 84.8
- C-H: [CH2]C(C)C(=C)C1CC1 + [H] | 101.3
- C-H: C=C([C]1CC1)C(C)C + [H] | 95.1
- C-H: C=C(C(C)C)C1[CH]C1 + [H] | 108.4